**Computed bond strengths (isolated molecules, 298.15 K, machine-learned potential, ±0.5 kcal/mol)**

**ClC1C=CC=C1**

bond	radicals formed	bond dissociation enthalpy (kcal/mol)
C-H	ClC1[C]=CC=C1 + [H]	117.7
C-H	ClC1C=[C]C=C1 + [H]	115.8
C-H	Cl[C]1C=CC=C1 + [H]	77.0
C-Cl	[Cl] + [CH]1C=CC=C1	63.6

**CCOc1cnncc1C(F)F**

bond	radicals formed	bond dissociation enthalpy (kcal/mol)
C-H	CCOc1cnn[c]c1C(F)F + [H]	110.4
C-H	CCOc1[c]nncc1C(F)F + [H]	107.0
C-F	CCOc1cnncc1[CH]F + [F]	105.9
C-H	[CH2]COc1cnncc1C(F)F + [H]	103.2
C-O	CC[O] + FC(F)c1[c]cnnc1	103.1
C-C	CCOc1[c]cnnc1 + F[CH]F	102.4
C-H	C[CH]Oc1cnncc1C(F)F + [H]	97.6
C-H	CCOc1cnncc1[C](F)F + [H]	94.2
C-C	[CH3] + [CH2]Oc1cnncc1C(F)F	91.0
C-O	[CH2]C + [O]c1cnncc1C(F)F	74.3